Computed positions (bohr), relaxed positions (bohr), forces (hartree/bohr, ±0.00018) and work on the way back, half of force times distance (hartree), distorted molecules. Atoms in the order of the SMILES, hydrogens last

**N#CC1=C[C@@H]([SiH3])C1**

{"atoms": ["N", "C", "C", "C", "C", "Si", "C", "H", "H", "H", "H", "H", "H", "H"],
 "positions": [[-3.327, -6.647, 0.838], [-2.257, -4.735, 0.859], [-1.015, -2.356, 0.905], [1.429, -1.658, 0.9], [0.845, 1.139, 0.857], [1.782, 2.858, -2.093], [-2.012, 0.323, 0.946], [3.179, -2.708, 0.89], [1.468, 2.165, 2.536], [4.56, 3.012, -2.295], [0.765, 1.454, -4.279], [0.717, 5.435, -2.063], [-3.495, 1.025, -1.17], [-2.983, 0.854, 2.678]],
 "relaxed_positions": [[-3.327, -6.647, 0.838], [-2.257, -4.735, 0.859], [-1.015, -2.356, 0.905], [1.429, -1.658, 0.9], [0.845, 1.139, 0.857], [1.782, 2.858, -2.093], [-2.012, 0.323, 0.946], [3.179, -2.708, 0.89], [1.468, 2.165, 2.536], [4.56, 3.012, -2.295], [0.765, 1.454, -4.279], [0.717, 5.435, -2.063], [-3.153, 0.862, -0.682], [-2.983, 0.854, 2.678]],
 "forces": [[0.0004, 0.0004, -0.0001], [-0.0009, -0.0006, 0.0001], [-0.0034, 0.0023, -0.0043], [-0.0018, 0.0014, 0.0001], [-0.0015, 0.0009, -0.0027], [-0.0011, 0.0001, -0.0011], [-0.0347, 0.0157, -0.0567], [0.0001, -0.0001, 0.0008], [-0.0004, 0.0003, 0.0], [0.0002, -0.0001, 0.0003], [0.0003, -0.0001, 0.0001], [0.0001, 0.0, 0.0002], [0.0469, -0.0223, 0.0681], [-0.0042, 0.002, -0.0047]],
 "work": [[0.0], [0.0], [0.0], [0.0], [0.0], [0.0], [0.0], [0.0], [0.0], [0.0], [0.0], [0.0], [0.0265], [0.0]]}

Sum of the work: 0.0265 hartree. Energy above the relaxed shape: 0.0359 hartree

**CC(C)(C)COCOC[N+](=O)[O-]**

{"atoms": ["C", "C", "C", "C", "C", "O", "C", "O", "C", "N", "O", "O", "H", "H", "H", "H", "H", "H", "H", "H", "H", "H", "H", "H", "H", "H", "H"],
 "positions": [[0.061, -3.481, 3.799], [0.027, -1.0, 2.83], [2.876, -0.324, 2.154], [-0.732, 1.311, 4.563], [-1.401, -0.881, 0.228], [-1.51, 1.644, -0.823], [-2.875, 1.841, -2.923], [-1.698, 0.756, -5.2], [0.516, 1.648, -5.817], [2.672, 0.379, -4.68], [2.487, -1.865, -4.007], [4.56, 1.758, -4.588], [-2.167, -3.868, 4.309], [0.664, -5.038, 2.577], [1.139, -3.738, 5.706], [4.007, -0.283, 3.846], [2.903, 1.629, 1.303], [3.623, -1.609, 0.862], [0.23, 1.127, 6.372], [-2.862, 0.736, 4.985], [-0.696, 2.973, 3.867], [-3.382, -1.255, 0.928], [-0.945, -2.257, -0.852], [-2.972, 3.974, -3.295], [-4.813, 0.922, -2.668], [0.738, 1.236, -7.795], [0.531, 3.458, -5.478]],
 "relaxed_positions": [[-0.12, -3.468, 3.918], [0.101, -0.838, 2.752], [2.861, -0.277, 2.127], [-0.919, 1.132, 4.595], [-1.476, -0.846, 0.352], [-1.341, 1.584, -0.828], [-2.886, 1.83, -2.911], [-1.903, 0.64, -5.115], [0.338, 1.663, -5.902], [2.627, 0.391, -4.709], [2.443, -1.809, -4.078], [4.535, 1.682, -4.6], [-2.078, -3.916, 4.387], [0.583, -4.912, 2.625], [0.988, -3.573, 5.652], [3.994, -0.318, 3.849], [3.062, 1.582, 1.27], [3.623, -1.673, 0.816], [0.158, 1.089, 6.351], [-2.897, 0.762, 5.05], [-0.781, 3.025, 3.8], [-3.459, -1.242, 0.808], [-0.793, -2.285, -0.958], [-3.076, 3.851, -3.268], [-4.724, 0.947, -2.627], [0.575, 1.325, -7.913], [0.562, 3.657, -5.441]],
 "forces": [[-0.0664, -0.0702, 0.0826], [0.0755, 0.1118, -0.0662], [-0.0297, 0.0409, 0.0056], [-0.0698, -0.1805, 0.0591], [-0.0778, 0.0895, 0.1295], [0.0401, -0.0254, 0.0275], [-0.0244, 0.0258, -0.0359], [-0.079, -0.0395, 0.0396], [-0.0009, -0.0661, -0.0449], [0.0305, -0.0122, 0.0261], [0.0076, 0.0334, -0.0101], [-0.0069, -0.0229, 0.0032], [0.0506, -0.004, -0.0065], [0.0, 0.0101, -0.0039], [-0.0185, 0.0094, -0.0344], [0.0045, -0.0009, 0.0071], [0.0034, -0.0203, 0.007], [0.0149, -0.0221, -0.0227], [0.0028, 0.0037, -0.0018], [0.0355, 0.0222, -0.0005], [0.0092, 0.1124, -0.0567], [0.0083, 0.0, -0.0145], [0.0413, -0.0837, -0.0862], [-0.0066, -0.0288, 0.0033], [0.026, 0.0105, -0.0144], [0.0069, 0.0037, -0.012], [0.0229, 0.1033, 0.0201]],
 "work": [[0.0105], [0.0144], [0.0011], [0.0236], [0.0125], [0.0041], [-0.0002], [0.0121], [0.0015], [-0.0011], [0.0011], [0.0009], [0.0021], [0.0005], [0.0031], [0.0], [0.0006], [0.0012], [-0.0002], [-0.0003], [0.0044], [0.0006], [0.0089], [0.0022], [0.001], [0.0003], [0.011]]}

Sum of the work: 0.1159 hartree. Energy above the relaxed shape: 0.1123 hartree

**CC(C)[C@@H]1C(=O)OC[C@H]1Cc1ccccc1**

{"atoms": ["C", "C", "C", "C", "C", "O", "O", "C", "C", "C", "C", "C", "C", "C", "C", "C", "H", "H", "H", "H", "H", "H", "H", "H", "H", "H", "H", "H", "H", "H", "H", "H", "H", "H"],
 "positions": [[-0.454, -3.19, 5.029], [1.037, -2.913, 2.579], [-0.361, -4.122, 0.372], [1.695, -0.15, 1.982], [3.416, 0.931, 4.006], [5.514, 0.267, 4.521], [2.245, 2.835, 5.256], [-0.321, 3.089, 4.418], [-0.511, 1.715, 1.875], [-0.274, 3.561, -0.349], [-0.484, 2.238, -2.856], [-2.829, 1.366, -3.695], [-3.045, 0.03, -5.944], [-0.905, -0.453, -7.399], [1.435, 0.423, -6.593], [1.639, 1.762, -4.338], [-2.313, -2.306, 4.872], [-0.758, -5.18, 5.455], [0.534, -2.347, 6.63], [2.847, -3.878, 2.819], [-0.645, -5.882, 0.693], [-2.2, -3.235, 0.077], [0.703, -3.94, -1.382], [2.757, -0.139, 0.214], [-0.721, 5.101, 4.27], [-1.547, 2.258, 5.848], [-2.32, 0.739, 1.73], [-1.759, 4.987, -0.188], [1.535, 4.548, -0.218], [-4.499, 1.738, -2.571], [-4.875, -0.629, -6.565], [-1.068, -1.493, -9.147], [3.102, 0.067, -7.718], [3.469, 2.445, -3.727]],
 "relaxed_positions": [[-0.454, -3.19, 5.029], [1.037, -2.913, 2.579], [-0.361, -4.122, 0.372], [1.695, -0.15, 1.982], [3.416, 0.931, 4.006], [5.514, 0.267, 4.521], [2.245, 2.835, 5.256], [-0.321, 3.089, 4.418], [-0.511, 1.715, 1.875], [-0.274, 3.561, -0.349], [-0.484, 2.238, -2.856], [-2.829, 1.366, -3.695], [-3.045, 0.03, -5.944], [-0.905, -0.453, -7.399], [1.435, 0.423, -6.593], [1.639, 1.762, -4.338], [-2.313, -2.306, 4.872], [-0.758, -5.18, 5.455], [0.534, -2.347, 6.63], [2.847, -3.878, 2.819], [-0.682, -6.122, 0.735], [-2.2, -3.235, 0.077], [0.703, -3.94, -1.382], [2.757, -0.139, 0.214], [-0.721, 5.101, 4.27], [-1.547, 2.258, 5.848], [-2.32, 0.739, 1.73], [-1.759, 4.987, -0.188], [1.535, 4.548, -0.218], [-4.499, 1.738, -2.571], [-4.875, -0.629, -6.565], [-1.068, -1.493, -9.147], [3.102, 0.067, -7.718], [3.469, 2.445, -3.727]],
 "forces": [[-0.0007, 0.0004, -0.0005], [0.0005, 0.0024, -0.0006], [0.0175, 0.1151, -0.0213], [0.0008, 0.0, 0.0002], [-0.0015, 0.0003, -0.0007], [0.0013, -0.0004, 0.0004], [-0.0003, 0.0002, 0.0001], [0.0003, 0.0001, -0.0001], [0.0, 0.0004, 0.0], [-0.0003, -0.0003, 0.0], [-0.0002, 0.0002, -0.0001], [0.0, -0.0002, 0.0003], [0.0008, 0.0003, -0.0001], [-0.0007, 0.0003, 0.0007], [0.0002, -0.0002, -0.0003], [0.0002, 0.0, 0.0], [0.0004, -0.0001, 0.0002], [0.0, -0.0005, 0.0003], [0.0001, -0.0001, -0.0001], [0.0, -0.0001, -0.0001], [-0.0191, -0.121, 0.0224], [0.0007, 0.0019, -0.0004], [0.0003, 0.0019, -0.0003], [-0.0001, -0.0001, 0.0003], [0.0, -0.0001, 0.0001], [0.0, 0.0, 0.0], [-0.0001, -0.0001, 0.0], [0.0001, 0.0, 0.0001], [0.0001, 0.0001, 0.0], [0.0, 0.0, -0.0001], [-0.0002, -0.0001, -0.0001], [0.0001, -0.0002, -0.0003], [0.0, 0.0001, 0.0001], [-0.0002, 0.0, 0.0]],
 "work": [[0.0], [0.0], [0.0], [0.0], [0.0], [0.0], [0.0], [0.0], [0.0], [0.0], [0.0], [0.0], [0.0], [0.0], [0.0], [0.0], [0.0], [0.0], [0.0], [0.0], [0.0153], [0.0], [0.0], [0.0], [0.0], [0.0], [0.0], [0.0], [0.0], [0.0], [0.0], [0.0], [0.0], [0.0]]}

Sum of the work: 0.0153 hartree. Energy above the relaxed shape: 0.0136 hartree